**Computed bond strengths (gas phase, 298.15 K, ±2 kJ/mol)**

**O=C=CC=CCl**

bond: radicals formed | bond dissociation enthalpy (kJ/mol)
- C-H: O=C=CC=[C]Cl + hydrogen atom, [H] | 465
- C-C: [CH]=C=O + [CH]=CCl | 457
- C-H: O=C=C[C]=CCl + hydrogen atom, [H] | 446
- C-Cl: [CH]=CC=C=O + chlorine atom, [Cl] | 406
- C-H: O=C=[C]C=CCl + hydrogen atom, [H] | 406

**OB(O)c1cc(F)co1**

- B-O: hydroxyl radical, [OH] + O[B]c1cc(F)co1 | 631
- C-B: O[B]O + Fc1c[c]oc1 | 540
- C-F: OB(O)c1c[c]co1 + fluorine atom, [F] | 531
- C-H: OB(O)c1[c]c(F)co1 + hydrogen atom, [H] | 509
- C-H: OB(O)c1cc(F)[c]o1 + hydrogen atom, [H] | 508
- O-H: [O]B(O)c1cc(F)co1 + hydrogen atom, [H] | 496

**OCCC1CN1C1CO1**

- O-H: [O]CCC1CN1C1CO1 + hydrogen atom, [H] | 445
- C-H: OCCC1[CH]N1C1CO1 + hydrogen atom, [H] | 440
- C-H: OCC[C]1CN1C1CO1 + hydrogen atom, [H] | 437
- C-H: OCCC1CN1C1[CH]O1 + hydrogen atom, [H] | 435
- C-H: OCCC1CN1[C]1CO1 + hydrogen atom, [H] | 422
- C-C: [CH2]CO + [CH]1CN1C1CO1 | 416
- C-H: OC[CH]C1CN1C1CO1 + hydrogen atom, [H] | 411
- C-O: hydroxyl radical, [OH] + [CH2]CC1CN1C1CO1 | 403
- C-H: O[CH]CC1CN1C1CO1 + hydrogen atom, [H] | 389
- C-N: OCCC1C[N]1 + [CH]1CO1 | 372
- C-C: [CH2]O + [CH2]C1CN1C1CO1 | 366